Electron affinities of radicals (calculated, gas phase, 298.15 K, ±1.8 kJ/mol)

radical: anion; electron affinity (kJ/mol)
- O=C(O)[C]1OC1F: O=C(O)[C-]1OC1F; 225
- [O]C(=O)C1OC1F: O=C([O-])C1OC1F; 390